Computed bond dissociation enthalpy by substituent (isolated molecules, 298.15 K, machine-learned potential, ±2 kJ/mol):

substituent: molecule | product | bond dissociation enthalpy (kJ/mol)
- H: CC(=O)OC(=O)CC(C)C | CC([O])=O + CC(C)C[C]=O | 374.9
- silyl: CC(C)CC(=O)OC(=O)C[SiH3] | CC(C)C[C]=O + [O]C(=O)C[SiH3] | 376.3
- isopropyl: CC(C)CC(=O)OC(=O)CC(C)C | CC(C)C[C]=O + CC(C)CC([O])=O | 376.4
- 4-aminophenyl: CC(C)CC(=O)OC(=O)Cc1ccc(N)cc1 | CC(C)C[C]=O + Nc1ccc(CC([O])=O)cc1 | 379.7
- carbamoyl: CC(C)CC(=O)OC(=O)CC(N)=O | CC(C)C[C]=O + NC(=O)CC([O])=O | 383.8
- 4-methylphenyl: Cc1ccc(CC(=O)OC(=O)CC(C)C)cc1 | Cc1ccc(CC([O])=O)cc1 + CC(C)C[C]=O | 384.0